Reaction energies (calculated, gas phase, 298.15 K, ±0.7 kcal/mol)

reaction                                                                 reaction enthalpy (kcal/mol)  Gibbs energy of reaction (kcal/mol)
O=C(O)Cc1ccc(F)o1 + C = CCc1ccc(F)o1 + O=CO                              7.2                           5.3
O=C(O)Cc1ccc(F)o1 + O[N+](=O)[O-] = O=C(O)Cc1cc([N+](=O)[O-])c(F)o1 + O  -24.3                         -22.9
O=C(O)Cc1ccc(F)o1 + ClCl = O=C(O)Cc1cc(Cl)c(F)o1 + Cl                    -24.0                         -23.5
O=C(O)Cc1ccc(F)o1 + O[N+](=O)[O-] = O=C(O)Cc1oc(F)cc1[N+](=O)[O-] + O    -27.5                         -25.6